Computed positions (Å), a relaxed molecule. Atoms in the order of the SMILES, hydrogens last

atom x y z
C1 -0.436 -3.420 -0.036
O2 -1.214 -2.278 0.319
C3 -1.047 -1.193 -0.465
C4 -1.844 -0.032 0.080
C5 -0.955 0.835 0.935
C6 -0.541 2.094 0.520
C7 0.330 2.821 1.325
N8 0.799 2.385 2.495
C9 0.388 1.175 2.891
C10 -0.473 0.372 2.159
N11 -0.264 -1.230 -1.460
C12 -0.067 -0.040 -2.255
C13 1.181 0.761 -1.889
C14 2.204 0.124 -0.995
O15 1.312 1.877 -2.341
H16 0.625 -3.183 -0.001
H17 -0.686 -3.755 -1.040
H18 -0.687 -4.178 0.698
H19 -2.662 -0.436 0.673
H20 -2.266 0.553 -0.734
H21 -0.869 2.508 -0.424
H22 0.671 3.798 1.009
H23 0.772 0.835 3.845
H24 -0.759 -0.603 2.530
H25 0.074 -0.342 -3.294
H26 -0.903 0.663 -2.243
H27 1.782 0.002 0.004
H28 2.453 -0.874 -1.357
H29 3.085 0.756 -0.947

Bonds of each atom but hydrogen, with their lengths:
C1: O2 1.427, H16 1.088, H17 1.088, H18 1.085
O2: C1 1.427, C3 1.349
C3: O2 1.349, C4 1.510, N11 1.267
C4: C3 1.510, C5 1.508, H19 1.088, H20 1.088
C5: C4 1.508, C6 1.389, C10 1.395
C6: C5 1.389, C7 1.391, H21 1.082
C7: C6 1.391, N8 1.334, H22 1.082
N8: C7 1.334, C9 1.338
C9: N8 1.338, C10 1.386, H23 1.083
C10: C5 1.395, C9 1.386, H24 1.082
N11: C3 1.267, C12 1.445
C12: N11 1.445, C13 1.527, H25 1.091, H26 1.092
C13: C12 1.527, C14 1.501, O15 1.211
C14: C13 1.501, H27 1.091, H28 1.090, H29 1.085
O15: C13 1.211

Double bonds: C3=N11, C13=O15
Aromatic bonds: C5:C6, C5:C10, C6:C7, C7:N8, N8:C9, C9:C10

C3=N11 E: O2 and C12 on opposite sides

SMILES: CO/C(Cc1ccncc1)=N/CC(C)=O